Computed conformers (isolated molecules, atoms numbered as in the SMILES, hydrogens last, ±0.4 kJ/mol)

**CC(=O)CC(=O)/C=C\[C@H](O)C=O**

conformer: shape, relative energy (kJ/mol)
1: C1-C2-C4-C5 88°; C2-C4-C5-O6 -99°; C4-C5-C7-C8 162°; C7-C8-C9-O10 -155°; C8-C9-O10-H21 -122°; hydrogen bond O10-H···O12 2.02 Å, 0.00
2: C1-C2-C4-C5 165°; C2-C4-C5-O6 -109°; C4-C5-C7-C8 162°; C7-C8-C9-O10 -156°; C8-C9-O10-H21 -121°; hydrogen bond O10-H···O12 2.01 Å, 2.32
3: C1-C2-C4-C5 177°; C2-C4-C5-O6 -109°; C4-C5-C7-C8 163°; C7-C8-C9-O10 -157°; C8-C9-O10-H21 -123°; hydrogen bond O10-H···O12 2.01 Å, 2.40
4: C1-C2-C4-C5 -78°; C2-C4-C5-O6 10°; C4-C5-C7-C8 162°; C7-C8-C9-O10 -156°; C8-C9-O10-H21 -123°; hydrogen bond O10-H···O12 2.02 Å, 3.97

**C=C(C)/C=C/[C@H]1C[C@@H]1NC(C)=O**

1: C1-C2-C4-C5 -180°; C4-C5-C6-C7 148°; C7-C8-N9-C10 -147°; C8-N9-C10-C11 10°, 0.00
2: C1-C2-C4-C5 -180°; C4-C5-C6-C7 23°; C7-C8-N9-C10 -140°; C8-N9-C10-C11 -175°, 0.19
3: C1-C2-C4-C5 179°; C4-C5-C6-C7 -111°; C7-C8-N9-C10 -157°; C8-N9-C10-C11 -173°, 2.66
4: C1-C2-C4-C5 -180°; C4-C5-C6-C7 15°; C7-C8-N9-C10 -148°; C8-N9-C10-C11 9°, 4.05
5: C1-C2-C4-C5 179°; C4-C5-C6-C7 -22°; C7-C8-N9-C10 78°; C8-N9-C10-C11 -11°, 8.31

**C=C(C)/C=C\[C@H]1C[C@H]1NC(C)=O**

1: C1-C2-C4-C5 178°; C4-C5-C6-C7 -154°; C7-C8-N9-C10 -97°; C8-N9-C10-C11 -177°, 0.00
2: C1-C2-C4-C5 177°; C4-C5-C6-C7 -152°; C7-C8-N9-C10 -97°; C8-N9-C10-C11 -177°, 0.02
3: C1-C2-C4-C5 38°; C4-C5-C6-C7 176°; C7-C8-N9-C10 -83°; C8-N9-C10-C11 -177°, 0.54
4: C1-C2-C4-C5 47°; C4-C5-C6-C7 152°; C7-C8-N9-C10 152°; C8-N9-C10-C11 -9°, 1.65
5: C1-C2-C4-C5 178°; C4-C5-C6-C7 -167°; C7-C8-N9-C10 -82°; C8-N9-C10-C11 2°, 5.36

**C=C(C)/C=C\[C@H]1C[C@@H]1NC(C)=O**

1: C1-C2-C4-C5 -179°; C4-C5-C6-C7 162°; C7-C8-N9-C10 -139°; C8-N9-C10-C11 -174°, 0.00
2: C1-C2-C4-C5 178°; C4-C5-C6-C7 145°; C7-C8-N9-C10 -148°; C8-N9-C10-C11 8°, 3.44
3: C1-C2-C4-C5 179°; C4-C5-C6-C7 143°; C7-C8-N9-C10 73°; C8-N9-C10-C11 175°, 4.44
4: C1-C2-C4-C5 178°; C4-C5-C6-C7 143°; C7-C8-N9-C10 78°; C8-N9-C10-C11 -12°, 7.25